Conformers of CC(=O)N[C@H](C)O[C@]1(C#Cc2nccnn2)CSC[C@H]1S(N)(=O)=O, computed (isolated molecules, atoms numbered as in the SMILES, hydrogens last, ±0.1 kcal/mol)

conformer: shape | ΔE (kcal/mol)
- 1: C1-C2-N4-C5 -171°; C2-N4-C5-C6 -155°; N4-C5-O7-C8 -134°; C5-O7-C8-C9 -49°; C19-C20-S21-N22 -157°; hydrogen bond N22-H···N16 2.22 Å | 0.00
- 2: C1-C2-N4-C5 -175°; C2-N4-C5-C6 -157°; N4-C5-O7-C8 -138°; C5-O7-C8-C9 -48°; C19-C20-S21-N22 88°; hydrogen bond N22-H···N16 2.28 Å | 1.65
- 3: C1-C2-N4-C5 -176°; C2-N4-C5-C6 -161°; N4-C5-O7-C8 -173°; C5-O7-C8-C9 22°; C19-C20-S21-N22 -165°; hydrogen bond N22-H···O3 1.91 Å | 3.33
- 4: C1-C2-N4-C5 174°; C2-N4-C5-C6 57°; N4-C5-O7-C8 -61°; C5-O7-C8-C9 81°; C19-C20-S21-N22 -159°; hydrogen bond N22-H···N12 2.24 Å | 3.73